## Geometry and vibrations (computed, isolated molecules, Å, at the energy minimum)

### C[C@H](CCl)[C@@H]1[C@H](F)[C@H](CO)N([Si](C)(C)C)[C@@H]2SC[C@H](OCN)[C@@]12C, C16H32ClFN2O2SSi

56
C[C@H](CCl)[C@@H]1[C@H](F)[C@H](CO)N([Si](C)(C)C)[C@@H]2SC[C@H](OCN)[C@@]12C
H -0.448 -4.240 -2.443
O -0.944 -2.956 -0.897
C -1.765 -1.162 3.236
Cl 0.721 -3.137 3.359
H -2.561 -4.862 -1.612
H -1.939 -5.223 -0.143
H -1.601 2.517 -2.081
C 2.316 3.293 -2.151
H 0.877 -1.252 1.511
H -0.793 4.212 0.199
F -1.169 1.316 1.740
C -0.150 -0.745 -0.288
C 1.291 2.746 1.949
N -1.727 -5.166 -1.129
C -1.168 -1.701 1.937
H -0.458 1.772 -3.208
H -0.656 3.525 -3.170
H 3.190 2.991 1.614
H 1.405 2.517 3.013
H -1.654 0.804 -0.395
C 0.025 0.596 1.859
H -1.396 -3.755 2.576
C 0.121 4.405 -0.363
C 0.504 -1.751 -2.450
C 0.156 -2.074 -0.986
H -2.490 -1.879 3.623
H 2.176 4.121 -2.850
H 2.695 2.441 -2.718
C -0.648 -4.273 -1.370
S 1.392 -0.168 -2.461
C -0.095 -0.808 1.262
C -1.461 -0.174 -0.819
H 0.249 -4.638 -0.858
H -0.229 -3.540 1.258
C 1.134 1.427 1.215
H 2.064 0.863 1.416
H -2.272 -0.215 3.079
C -0.625 -3.106 2.168
H -0.130 5.133 -1.139
Si 0.718 2.889 -1.275
H -0.416 -1.673 -3.029
C -0.624 2.623 -2.553
H 1.035 -2.534 -0.508
O 2.391 3.504 1.477
H 0.221 0.509 2.930
N 0.958 1.494 -0.232
H 0.864 4.856 0.290
H 1.932 -0.316 -0.173
H 0.412 3.370 1.839
H 1.139 -2.513 -2.895
H 3.076 3.586 -1.426
H -1.989 -1.839 1.230
C 1.064 0.122 -0.684
H -2.290 -0.835 -0.575
H -1.004 -1.028 4.004
H -1.425 -0.071 -1.902

Harmonic vibrations (cm^-1): 23, 41, 46, 54, 68, 75, 85, 104, 119, 130, 148, 154, 158, 161, 167, 178, 182, 193, 195, 216, 228, 233, 242, 251, 253, 259, 264, 272, 291, 293, 299, 314, 328, 337, 338, 346, 363, 375, 416, 449, 460, 516, 545, 553, 597, 616, 644, 681, 686, 690, 697, 709, 716, 759, 780, 788, 792, 803, 822, 828, 863, 870, 877, 884, 896, 900, 918, 944, 953, 980, 985, 1002, 1008, 1016, 1044, 1068, 1071, 1086, 1098, 1107, 1121, 1127, 1154, 1172, 1182, 1193, 1199, 1209, 1227, 1244, 1246, 1261, 1264, 1279, 1282, 1284, 1292, 1300, 1315, 1324, 1338, 1349, 1358, 1365, 1376, 1388, 1395, 1396, 1398, 1403, 1418, 1420, 1430, 1440, 1448, 1456, 1461, 1468, 1471, 1477, 1492, 1493, 1495, 1504, 1512, 1519, 1521, 1526, 1532, 1678, 2901, 2943, 2955, 2998, 3007, 3021, 3023, 3024, 3028, 3045, 3060, 3062, 3062, 3068, 3070, 3094, 3097, 3101, 3105, 3113, 3115, 3122, 3134, 3152, 3153, 3154, 3170, 3176, 3177, 3525, 3613, 3837
Zero-point energy: 300.5 kcal/mol
Entropy at 298.15 K (vibrations below 60 cm^-1 counted as 60): 758.4 J/(mol K)
Rotational constants (GHz): 0.275, 0.151, 0.116

### C[C@H](CCl)[C@H]1CCNC[C@]1(CCO)[C@H](C)CF, C13H25ClFNO

42
C[C@H](CCl)[C@H]1CCNC[C@]1(CCO)[C@H](C)CF
H 2.226 2.242 -0.069
Cl 0.185 -3.943 1.416
H -2.854 -0.909 0.153
H 1.719 2.076 -2.476
H 0.415 -1.960 3.414
C -0.912 -0.753 -1.426
C 0.254 -1.213 1.384
H -0.990 -1.668 -0.838
H 0.495 0.898 1.305
H 3.383 1.311 -1.035
C -1.599 2.128 1.162
C 2.353 1.336 -0.681
C 2.041 0.102 0.141
C 0.598 -1.041 2.860
H -1.213 1.736 2.103
H -0.613 -1.933 -3.170
H 0.921 -2.488 -0.269
H 0.030 2.512 -0.823
H -0.814 -1.418 1.312
H -0.001 -0.248 3.308
H -0.560 1.690 -2.264
C 0.958 -2.441 0.814
F -3.998 0.586 0.831
H -0.243 -0.235 -3.413
C -0.471 0.428 -0.517
N 1.455 1.340 -1.834
H -2.569 2.575 1.372
O 1.221 -1.382 -2.525
C -0.143 -1.065 -2.707
C 0.573 0.076 0.588
H 2.288 -0.775 -0.453
H 2.676 0.085 1.030
H -2.337 1.429 -0.718
H -2.450 -0.270 1.761
H -0.934 2.921 0.829
H 1.650 -0.775 2.982
H 1.632 -0.511 -2.404
C 0.080 1.574 -1.388
C -2.738 -0.006 0.744
C -1.782 1.011 0.130
H 1.997 -2.489 1.132
H -1.931 -0.532 -1.765

Harmonic vibrations (cm^-1): 46, 52, 70, 97, 112, 133, 150, 168, 198, 206, 218, 226, 239, 244, 261, 286, 291, 317, 329, 356, 365, 416, 426, 449, 472, 505, 509, 548, 597, 668, 698, 753, 773, 838, 840, 864, 887, 892, 910, 921, 935, 939, 964, 982, 1008, 1025, 1038, 1040, 1056, 1078, 1090, 1092, 1117, 1134, 1141, 1157, 1167, 1175, 1198, 1204, 1234, 1246, 1258, 1267, 1292, 1300, 1308, 1311, 1339, 1350, 1353, 1359, 1367, 1385, 1393, 1404, 1408, 1414, 1415, 1422, 1433, 1440, 1472, 1477, 1488, 1496, 1499, 1503, 1506, 1511, 1517, 1518, 1520, 1524, 1531, 2953, 3003, 3005, 3008, 3017, 3030, 3034, 3045, 3048, 3066, 3071, 3077, 3085, 3086, 3092, 3092, 3107, 3118, 3120, 3122, 3136, 3141, 3159, 3524, 3600
Zero-point energy: 237.1 kcal/mol
Entropy at 298.15 K (vibrations below 60 cm^-1 counted as 60): 564.4 J/(mol K)
Rotational constants (GHz): 0.411, 0.365, 0.276

### C[C@H](CCl)[C@@H]1CCNC[C@]1(CCO)[C@H](C)CF, C13H25ClFNO

42
C[C@H](CCl)[C@@H]1CCNC[C@]1(CCO)[C@H](C)CF
H 1.624 1.544 0.163
H 2.689 2.466 -1.822
C -0.698 0.205 3.015
H 0.923 -4.620 0.213
H 0.856 3.593 -0.859
C -1.903 0.247 0.356
H -2.389 0.002 -2.936
H 1.206 -0.625 -0.810
H -0.557 2.758 -0.225
C -1.865 0.338 -2.041
H -1.477 -2.145 0.047
C 1.095 1.448 -0.786
H 0.085 0.213 -2.939
H -0.222 2.734 -1.954
H 2.014 0.307 2.893
O 0.262 -4.025 0.570
Cl 3.460 0.272 -1.619
N -2.534 -0.210 -0.874
C -0.590 -1.834 0.598
C -0.464 -0.292 0.483
C 0.237 2.701 -0.966
C 1.538 -0.281 2.109
C 0.560 -2.705 0.121
H -3.508 0.057 -0.869
H -1.876 1.435 -2.045
H -0.500 -1.268 -2.219
H -2.496 -0.125 1.191
F -1.683 1.190 3.031
H 2.206 -0.295 1.249
H 1.520 -2.379 0.524
C 0.374 0.080 -0.787
H -0.770 -2.103 1.641
H -1.895 1.341 0.436
H 0.632 -2.689 -0.969
C 2.181 1.506 -1.855
H 0.285 1.385 1.614
H -0.086 0.365 3.902
C -0.438 -0.189 -2.069
C 0.168 0.309 1.768
H -1.200 -0.758 3.105
H 1.789 1.353 -2.857
H 1.443 -1.304 2.475

Harmonic vibrations (cm^-1): 27, 61, 75, 78, 118, 129, 143, 155, 161, 189, 213, 222, 259, 265, 270, 276, 285, 300, 316, 332, 349, 377, 402, 416, 423, 465, 482, 512, 560, 578, 658, 731, 758, 762, 799, 842, 878, 892, 910, 914, 944, 948, 969, 974, 1006, 1044, 1050, 1054, 1060, 1072, 1074, 1101, 1106, 1128, 1140, 1161, 1168, 1176, 1197, 1208, 1215, 1241, 1260, 1268, 1275, 1286, 1294, 1322, 1327, 1334, 1343, 1358, 1368, 1370, 1384, 1392, 1404, 1409, 1417, 1429, 1434, 1442, 1460, 1477, 1490, 1492, 1498, 1504, 1505, 1512, 1515, 1516, 1522, 1525, 1542, 2982, 2991, 3022, 3035, 3040, 3042, 3046, 3050, 3061, 3065, 3070, 3075, 3077, 3083, 3089, 3090, 3104, 3106, 3108, 3113, 3124, 3138, 3147, 3540, 3856
Zero-point energy: 236.4 kcal/mol
Entropy at 298.15 K (vibrations below 60 cm^-1 counted as 60): 574.1 J/(mol K)
Rotational constants (GHz): 0.434, 0.320, 0.294

### C[C@H](CCl)[C@@H]1CCNC[C@@]1(CCO)[C@H](C)CF, C13H25ClFNO

42
C[C@H](CCl)[C@@H]1CCNC[C@@]1(CCO)[C@H](C)CF
H 3.055 2.093 0.587
N -2.665 0.452 0.429
C -0.862 -1.401 2.554
H -3.656 0.266 0.341
C 1.973 1.980 0.599
H -0.654 2.224 0.859
C -2.330 1.653 -0.332
H -0.596 2.818 -0.787
H 1.564 1.149 -2.735
F -0.536 -1.492 -2.720
H 1.827 -3.289 -0.241
C 1.893 1.751 -1.892
H 0.961 -0.536 1.813
H 1.272 -2.648 1.294
C -1.924 -0.696 -0.092
H 0.928 -2.772 -2.256
C 1.482 -2.384 0.261
C 0.233 -1.848 -0.449
H -0.528 -2.629 -0.349
H -2.564 1.524 -1.399
H -2.280 -1.591 0.421
O -2.147 -0.928 2.916
H 2.094 0.166 -0.513
C -0.408 -0.542 0.143
C 1.530 1.097 -0.565
H -2.095 -0.836 -1.165
C -0.850 1.949 -0.177
H -2.410 -0.266 2.259
H 1.687 1.560 1.560
H -0.949 -2.384 2.074
C -0.111 -0.426 1.653
Cl 3.662 1.947 -2.092
H 1.537 2.976 0.523
H -0.302 -1.546 3.480
C 0.017 0.756 -0.603
H -0.367 0.572 2.007
C 0.571 -1.796 -1.930
H -2.924 2.486 0.044
H -0.236 0.573 -1.652
H 2.308 -1.674 0.260
H 1.339 -1.055 -2.151
H 1.462 2.746 -1.979

Harmonic vibrations (cm^-1): 46, 61, 74, 90, 127, 131, 155, 163, 188, 208, 213, 219, 232, 244, 249, 266, 290, 318, 338, 355, 382, 417, 444, 464, 481, 506, 531, 564, 581, 623, 669, 677, 781, 825, 834, 855, 886, 902, 909, 928, 928, 956, 965, 978, 1004, 1034, 1040, 1056, 1064, 1077, 1085, 1113, 1116, 1129, 1140, 1159, 1177, 1181, 1185, 1211, 1234, 1238, 1259, 1273, 1281, 1292, 1296, 1321, 1336, 1342, 1351, 1355, 1370, 1375, 1388, 1398, 1402, 1410, 1420, 1427, 1434, 1436, 1480, 1487, 1489, 1492, 1500, 1508, 1509, 1512, 1517, 1521, 1523, 1524, 1536, 2957, 2986, 3013, 3018, 3023, 3043, 3044, 3050, 3056, 3062, 3072, 3074, 3083, 3086, 3087, 3100, 3109, 3113, 3118, 3122, 3138, 3139, 3145, 3514, 3621
Zero-point energy: 237.1 kcal/mol
Entropy at 298.15 K (vibrations below 60 cm^-1 counted as 60): 564.9 J/(mol K)
Rotational constants (GHz): 0.554, 0.278, 0.261

### C[C@H](CCl)COC1(B(O)O[C@H](C)CO)CC1, C10H20BClO4

36
C[C@H](CCl)COC1(B(O)O[C@H](C)CO)CC1
H -2.428 5.710 -0.766
O -1.367 1.569 -0.656
H -0.819 4.046 -0.864
H -1.835 2.764 0.969
O 0.387 -1.615 0.222
H -1.806 -0.840 -2.190
H 4.149 -2.759 2.492
H 3.602 -1.086 2.604
C 1.663 -1.198 0.683
C -1.892 3.842 -0.873
C -3.623 2.199 -0.077
H -0.837 -2.367 -1.892
B -0.945 0.509 0.074
C 2.317 -2.355 1.412
C -2.164 2.596 -0.057
H 0.362 0.436 -2.483
H 2.284 -0.894 -0.164
H -3.779 1.309 0.530
H -2.204 3.663 -1.907
Cl 3.333 -3.349 -0.951
H 4.347 -1.675 1.115
H -4.234 3.008 0.317
C 2.373 -3.600 0.544
H 1.675 -2.626 2.257
O -2.627 4.905 -0.288
C -0.888 -1.290 -1.844
C -0.214 -0.669 -0.644
H -0.862 -0.401 1.754
C 3.685 -1.944 1.937
H -3.934 1.989 -1.100
O -1.187 0.438 1.416
H 1.568 -0.338 1.356
H 2.847 -4.423 1.072
H 1.279 -1.127 -2.200
H 1.380 -3.889 0.217
C 0.393 -0.538 -2.018

Harmonic vibrations (cm^-1): 20, 24, 31, 49, 69, 74, 97, 123, 135, 169, 195, 206, 214, 219, 225, 249, 254, 265, 303, 321, 365, 393, 440, 457, 491, 504, 534, 558, 642, 688, 716, 730, 783, 845, 857, 884, 897, 901, 943, 954, 959, 969, 988, 1002, 1042, 1058, 1082, 1091, 1092, 1103, 1106, 1119, 1164, 1182, 1196, 1205, 1211, 1230, 1253, 1271, 1273, 1274, 1321, 1339, 1364, 1379, 1386, 1412, 1418, 1419, 1431, 1456, 1458, 1467, 1480, 1497, 1502, 1505, 1506, 1512, 1527, 1530, 2996, 3013, 3019, 3040, 3043, 3058, 3058, 3078, 3096, 3116, 3123, 3125, 3142, 3143, 3148, 3168, 3236, 3248, 3824, 3869
Zero-point energy: 191.8 kcal/mol
Entropy at 298.15 K (vibrations below 60 cm^-1 counted as 60): 594.9 J/(mol K)
Rotational constants (GHz): 1.045, 0.174, 0.166

### C[C@H](CCl)n1cc(N)c(/C=C/F)n1, C8H11ClFN3

24
C[C@H](CCl)n1cc(N)c(/C=C/F)n1
H 2.983 -1.088 -0.172
N -0.045 -1.442 2.763
H -2.041 0.263 1.334
C -1.469 0.504 -2.562
C -1.075 -0.029 0.961
H 0.444 2.331 -1.682
H -2.013 -0.430 -2.440
H -1.080 3.143 -2.125
H -0.487 0.278 -2.971
C 2.267 -1.417 0.569
C -0.584 2.519 -1.386
H 1.993 -2.833 2.171
Cl -0.540 3.439 0.139
H -2.308 1.405 -0.790
N -0.641 0.357 -0.266
F 3.849 -2.915 1.369
C -1.327 1.205 -1.219
H 0.805 -1.241 3.273
C -0.064 -0.777 1.522
C 2.618 -2.379 1.418
C 0.960 -0.784 0.546
H -0.829 -1.174 3.339
N 0.596 -0.072 -0.529
H -2.011 1.137 -3.263

Harmonic vibrations (cm^-1): 28, 39, 80, 107, 123, 156, 190, 199, 226, 247, 282, 289, 325, 384, 394, 430, 470, 532, 627, 645, 706, 750, 757, 776, 825, 837, 854, 909, 929, 953, 1004, 1056, 1113, 1116, 1132, 1153, 1206, 1221, 1247, 1285, 1291, 1329, 1338, 1360, 1404, 1411, 1422, 1476, 1485, 1496, 1514, 1537, 1621, 1664, 1717, 3050, 3082, 3095, 3133, 3142, 3164, 3195, 3231, 3260, 3510, 3611
Zero-point energy: 118.9 kcal/mol
Entropy at 298.15 K (vibrations below 60 cm^-1 counted as 60): 484.5 J/(mol K)
Rotational constants (GHz): 1.188, 0.333, 0.322